Isomers (calculated, gas phase, 298.15 K)

C10H17N (±0.9 kJ/mol)

isomer: ΔH relative to the lowest isomer listed (kJ/mol)
C1C[C@@H]2CC[C@@H]2[C@H]2C[C@H]2CN1: 0.0
C1C[C@@H]2CC[C@@H]2[C@@H]2C[C@H]2CN1: 18.5
C1C[C@@H]2CC[C@@H]2[C@H]2C[C@@H]2CN1: 20.8
C1C[C@@H]2CC[C@@H]2[C@@H]2C[C@@H]2CN1: 23.3

C5H4F2N2O (±0.8 kJ/mol)

N#C/C=N/C(=O)CC(F)F: 0.0
N#C/C=N\C(=O)CC(F)F: 4.4

C12H18O (±2 kJ/mol)

C[C@@H](CCCO)Cc1ccccc1: 0.0
COCC(C)(C)Cc1ccccc1: 21.7
CC(C)COCCc1ccccc1: 23.0
C=C/C=C(\C(=O)C1CC1)C(C)(C)C: 162.0
CC(C)(C)[C@H]1C=C[C@@H]([C@@H]2CO2)C=C1: 179.4
C1=C[C@@H]([C@@H]2CO2)[C@@H](C2CCC2)CC1: 218.2

C8H12O3 (±0.9 kJ/mol)

CC(=O)CC(=O)/C=C/[C@@H](C)O: 0.0
CC(=O)CC(=O)/C=C\[C@@H](C)O: 4.9

C11H20F3NO2S (±1.2 kJ/mol)

CC(C)O[C@@]1(S)CN[C@H](C(F)(F)F)[C@@H](CCO)C1: 0.0
CC(C)O[C@@]1(S)CN[C@@H](C(F)(F)F)[C@H](CCO)C1: 4.4
CC(C)O[C@@]1(S)CN[C@H](C(F)(F)F)[C@H](CCO)C1: 8.3
CC(C)O[C@@]1(S)CN[C@@H](C(F)(F)F)[C@@H](CCO)C1: 13.0

C11H13NS (±1 kJ/mol)

N#CC[C@@H]1CC[C@@H](c2cccs2)C1: 0.0
N#CC[C@@H]1CC[C@H](c2cccs2)C1: 0.4

C6H11NO3 (±0.8 kJ/mol)

O=[N+]([O-])[C@@H]1CC[C@H](CO)C1: 0.0
O=[N+]([O-])[C@@H]1CC[C@@H](CO)C1: 0.8

C5H5BrO4 (±0.8 kJ/mol)

O=C(O)/C=C/C(=O)OCBr: 0.0
O=C(O)/C=C\C(=O)OCBr: 15.6